## Bond strengths (calculated, isolated molecules, 298.15 K, machine-learned potential, ±0.017 eV)

### OCC(F)(F)F

bond	radicals formed	bond dissociation enthalpy (eV)
C-O	hydroxyl radical ([OH]) + [CH2]C(F)(F)F	4.124
C-C	[CH2]O + F[C](F)F	4.165
C-H	O[CH]C(F)(F)F + hydrogen atom ([H])	4.191
O-H	[O]CC(F)(F)F + hydrogen atom ([H])	4.660
C-F	OC[C](F)F + fluorine atom ([F])	5.529

### OCC(F)F

bond	radicals formed	bond dissociation enthalpy (eV)
C-C	[CH2]O + F[CH]F	3.994
C-O	hydroxyl radical ([OH]) + [CH2]C(F)F	4.153
C-H	O[CH]C(F)F + hydrogen atom ([H])	4.205
C-H	OC[C](F)F + hydrogen atom ([H])	4.451
O-H	[O]CC(F)F + hydrogen atom ([H])	4.660
C-F	OC[CH]F + fluorine atom ([F])	5.258

### hydroxymethyloxirane (OCC1CO1)

bond	radicals formed	bond dissociation enthalpy (eV)
C-H	O[CH]C1CO1 + hydrogen atom ([H])	4.014
C-O	hydroxyl radical ([OH]) + [CH2]C1CO1	4.032
C-C	[CH2]O + [CH]1CO1	4.084
C-H	OC[C]1CO1 + hydrogen atom ([H])	4.490
C-H	OCC1[CH]O1 + hydrogen atom ([H])	4.536
O-H	[O]CC1CO1 + hydrogen atom ([H])	4.663

### OCCF

bond	radicals formed	bond dissociation enthalpy (eV)
C-C	[CH2]O + [CH2]F	3.884
C-H	O[CH]CF + hydrogen atom ([H])	4.136
C-O	hydroxyl radical ([OH]) + [CH2]CF	4.143
C-H	OC[CH]F + hydrogen atom ([H])	4.367
O-H	[O]CCF + hydrogen atom ([H])	4.650
C-F	[CH2]CO + fluorine atom ([F])	4.933

### OCF

bond	radicals formed	bond dissociation enthalpy (eV)
C-H	O[CH]F + hydrogen atom ([H])	4.272
C-O	hydroxyl radical ([OH]) + [CH2]F	4.472
O-H	[O]CF + hydrogen atom ([H])	4.517
C-F	[CH2]O + fluorine atom ([F])	5.056

### OCO

bond	radicals formed	bond dissociation enthalpy (eV)
C-H	O[CH]O + hydrogen atom ([H])	4.262
C-O	hydroxyl radical ([OH]) + [CH2]O	4.278
O-H	[O]CO + hydrogen atom ([H])	4.555